Heats of reaction (computed, isolated molecules, 298.15 K, ±2 to 5 kJ/mol):

reaction: heat of reaction (kJ/mol)
Cc1ccc(CSSCN(C)C)cc1 + methane (C) ⇌ CSSCN(C)C + Cc1ccc(C)cc1: 20.7
Cc1ccc(CSSCN(C)C)cc1 + nitric acid (O[N+](=O)[O-]) ⇌ Cc1ccc(CSSCN(C)C)cc1[N+](=O)[O-] + water (O): -125.0
Cc1ccc(CSSCN(C)C)cc1 + chlorine (ClCl) ⇌ Cc1ccc(C(Cl)SSCN(C)C)cc1 + hydrogen chloride (Cl): -119.8
Cc1ccc(CSSCN(C)C)cc1 + chlorine (ClCl) ⇌ Cc1ccc(CSSCN(C)C)cc1Cl + hydrogen chloride (Cl): -128.7
ClCCSSCBr + methane (C) ⇌ chloroethane (CCCl) + CSSCBr: 13.3
ClCCSSCBr + water (O) ⇌ OCCSSCBr + hydrogen chloride (Cl): 24.8
ClCCSSCBr + ammonia (N) ⇌ NCSSCCCl + hydrogen bromide (Br): 3.0
ClCCSSCBr + chlorine (ClCl) ⇌ ClCC(Cl)SSCBr + hydrogen chloride (Cl): -109.7
Clc1ccc(CSSCOc2ccccc2)cc1 + chlorine (ClCl) ⇌ Clc1ccc(CSSC(Cl)Oc2ccccc2)cc1 + hydrogen chloride (Cl): -117.0
Clc1ccc(CSSCOc2ccccc2)cc1 + nitric acid (O[N+](=O)[O-]) ⇌ O=[N+]([O-])c1ccccc1OCSSCc1ccc(Cl)cc1 + water (O): -101.3
Clc1ccc(CSSCOc2ccccc2)cc1 + chlorine (ClCl) ⇌ Clc1ccc(C(Cl)SSCOc2ccccc2)cc1 + hydrogen chloride (Cl): -114.9
Clc1ccc(CSSCOc2ccccc2)cc1 + chlorine (ClCl) ⇌ Clc1ccc(CSSCOc2ccccc2Cl)cc1 + hydrogen chloride (Cl): -112.1
Clc1ccc(CSSCc2cccs2)cc1 + chlorine (ClCl) ⇌ Clc1ccc(CSSCc2sccc2Cl)cc1 + hydrogen chloride (Cl): -119.6
Clc1ccc(CSSCc2cccs2)cc1 + chlorine (ClCl) ⇌ Clc1ccc(CSSCc2cccs2)cc1Cl + hydrogen chloride (Cl): -115.3
Clc1ccc(CSSCc2cccs2)cc1 + methane (C) ⇌ CSSCc1cccs1 + Cc1ccc(Cl)cc1: 19.6
Clc1ccc(CSSCc2cccs2)cc1 + chlorine (ClCl) ⇌ Clc1ccc(C(Cl)SSCc2cccs2)cc1 + hydrogen chloride (Cl): -116.0
FC(F)(F)OCSSCc1ccccc1 + nitric acid (O[N+](=O)[O-]) ⇌ O=[N+]([O-])c1cccc(CSSCOC(F)(F)F)c1 + water (O): -124.7
FC(F)(F)OCSSCc1ccccc1 + chlorine (ClCl) ⇌ FC(F)(F)OCSSCc1cccc(Cl)c1 + hydrogen chloride (Cl): -120.6
FC(F)(F)OCSSCc1ccccc1 + nitric acid (O[N+](=O)[O-]) ⇌ O=[N+]([O-])c1ccccc1CSSCOC(F)(F)F + water (O): -117.3
FC(F)(F)OCSSCc1ccccc1 + chlorine (ClCl) ⇌ FC(F)(F)OCSSC(Cl)c1ccccc1 + hydrogen chloride (Cl): -110.0
FC(F)(F)OCSSCc1ccncc1 + chlorine (ClCl) ⇌ FC(F)(F)OC(Cl)SSCc1ccncc1 + hydrogen chloride (Cl): -115.2
FC(F)(F)OCSSCc1ccncc1 + chlorine (ClCl) ⇌ FC(F)(F)OCSSCc1ccncc1Cl + hydrogen chloride (Cl): -119.5
FC(F)(F)OCSSCc1ccncc1 + nitric acid (O[N+](=O)[O-]) ⇌ O=[N+]([O-])c1cc(CSSCOC(F)(F)F)ccn1 + water (O): -120.3
FC(F)(F)OCSSCc1ccncc1 + chlorine (ClCl) ⇌ FC(F)(F)OCSSC(Cl)c1ccncc1 + hydrogen chloride (Cl): -110.0